Bond lengths and angles, calculated (isolated molecules, atoms numbered as in the SMILES, hydrogens last)

O=NO[C@@H]1C[C@H](C(F)(F)F)CO1

bond	length (Å)
O1=N2	1.166
N2-O3	1.440
O3-C4	1.427
C4-C5	1.528
C5-C6	1.539
C6-C7	1.504
C7-F8	1.340
C7-F9	1.337
C7-F10	1.339
C6-C11	1.533
C11-O12	1.424
O12-C4	1.394

angle	value (degrees)
O1-N2-O3	110.7
N2-O3-C4	108.5
O3-C4-C5	107.4
O3-C4-O12	110.9
C5-C4-O12	106.6
C4-C5-C6	103.6
C5-C6-C7	113.2
C5-C6-C11	103.5
C7-C6-C11	112.7
C6-C7-F8	111.0
C6-C7-F9	112.4
C6-C7-F10	111.5
F8-C7-F9	107.2
F8-C7-F10	107.3

O=NO[C@@H]1C[C@@H](O)CO1

bond	length (Å)
O1=N2	1.168
N2-O3	1.435
O3-C4	1.428
C4-C5	1.532
C5-C6	1.533
C6-O7	1.416
C6-C8	1.518
C8-O9	1.433
O9-C4	1.400

angle	value (degrees)
O1-N2-O3	110.7
N2-O3-C4	108.8
O3-C4-C5	107.4
O3-C4-O9	110.6
C5-C4-O9	106.8
C4-C5-C6	103.7
C5-C6-O7	112.3
C5-C6-C8	101.2
O7-C6-C8	111.4
C6-C8-O9	102.7
C8-O9-C4	106.5